Bonds broken and formed (calculated, gas phase, 298.15 K, bond dissociation enthalpies in kcal/mol, ±0.5 kcal/mol)

OC(CF)CS + hydrogen peroxide (OO) -> OC(O)(CF)CS + water (O); broken C-H in OC(CF)CS 92.7, O-O in hydrogen peroxide (OO) 50.1; formed C-O in OC(O)(CF)CS 98.6, H-O in water (O) 118.6; ΔH 142.8 - 217.2 = -74.4 kcal/mol